Calculated electron affinities of radicals (gas phase, 298.15 K, machine-learned potential, ±0.6 kcal/mol)

radical	anion	electron affinity (kcal/mol)
COc1ccc(C([O])=O)cc1	COc1ccc(C(=O)[O-])cc1	81.2
O=C[CH]Cc1ccco1	O=C[CH-]Cc1ccco1	45.5
[C]#Cc1ccc2nc(OC(C)=O)[nH]c2c1	[C-]#Cc1ccc2nc(OC(C)=O)[nH]c2c1	71.2
C#Cc1ccc2nc(OC([CH2])=O)[nH]c2c1	C#Cc1ccc2nc(OC([CH2-])=O)[nH]c2c1	68.1
C#Cc1ccc2c(c1)[N]C(OC(C)=O)=N2	C#Cc1ccc2nc(OC(C)=O)[n-]c2c1	84.1